**Bonds broken and formed, computed (isolated molecules, 298.15 K, bond dissociation enthalpies in kJ/mol, ±3 kJ/mol)**

CC(c1ccccc1N)N(C(=O)c1ncc[nH]1)C(F)F + Cl -> CCl + Nc1ccccc1CN(C(=O)c1ncc[nH]1)C(F)F; broken C-C in CC(c1ccccc1N)N(C(=O)c1ncc[nH]1)C(F)F 315.9, Cl-H in Cl 431.1; formed C-Cl in CCl 349.7, C-H in Nc1ccccc1CN(C(=O)c1ncc[nH]1)C(F)F 374.4; ΔH 747.0 - 724.1 = 22.9 kJ/mol